Computed acidities of Oc1ccc(Cc2ccccc2)nc1 (gas phase, 298.15 K, machine-learned potential, ±0.03 eV)

ion formed: atom | deprotonation enthalpy (eV)
- [O-]c1ccc(Cc2ccccc2)nc1: O | 14.814